# Conformers, computed (isolated molecules, atoms numbered as in the SMILES, hydrogens last, ±0.1 kcal/mol)

## C/C(=C\C(F)F)c1c(C(F)(F)F)c(N(C)CP(C)C)n(CO)c1O

| conformer | shape | relative energy (kcal/mol) |
| --- | --- | --- |
| 1 | C2-C3-C4-F5 116°; C1-C2-C7-C8 50°; C7-C8-C9-F10 -88°; C8-C13-N14-C15 -60°; C13-N14-C16-P17 105° | 0.00 |
| 2 | C2-C3-C4-F5 -115°; C1-C2-C7-C8 -48°; C7-C8-C9-F10 -37°; C8-C13-N14-C15 -79°; C13-N14-C16-P17 83° | 0.04 |
| 3 | C2-C3-C4-F5 119°; C1-C2-C7-C8 48°; C7-C8-C9-F10 158°; C8-C13-N14-C15 78°; C13-N14-C16-P17 -87° | 0.06 |
| 4 | C2-C3-C4-F5 -55°; C1-C2-C7-C8 48°; C7-C8-C9-F10 149°; C8-C13-N14-C15 87°; C13-N14-C16-P17 -61° | 3.11 |
| 5 | C2-C3-C4-F5 -62°; C1-C2-C7-C8 -72°; C7-C8-C9-F10 151°; C8-C13-N14-C15 -53°; C13-N14-C16-P17 156° | 4.80 |

## C/C(=C\C(F)F)c1nc(COC=O)cc(O)c1S(N)(=O)=O

| conformer | shape | relative energy (kcal/mol) |
| --- | --- | --- |
| 1 | C2-C3-C4-F5 132°; C1-C2-C7-N8 -74°; N8-C9-C10-O11 180°; C9-C10-O11-C12 -179°; C10-O11-C12-O13 0°; hydrogen bond O16-H···O20 1.72 Å | 0.00 |
| 2 | C2-C3-C4-F5 -112°; C1-C2-C7-N8 -74°; N8-C9-C10-O11 170°; C9-C10-O11-C12 -83°; C10-O11-C12-O13 0°; hydrogen bond O16-H···O21 1.71 Å | 0.14 |
| 3 | C2-C3-C4-F5 -163°; C1-C2-C7-N8 63°; N8-C9-C10-O11 -80°; C9-C10-O11-C12 -84°; C10-O11-C12-O13 0°; hydrogen bond O16-H···O20 1.73 Å | 1.60 |
| 4 | C2-C3-C4-F5 -5°; C1-C2-C7-N8 -74°; N8-C9-C10-O11 179°; C9-C10-O11-C12 179°; C10-O11-C12-O13 0°; hydrogen bond O16-H···O21 1.71 Å | 2.19 |
| 5 | C2-C3-C4-F5 -80°; C1-C2-C7-N8 -64°; N8-C9-C10-O11 -105°; C9-C10-O11-C12 -179°; C10-O11-C12-O13 1°; hydrogen bond O16-H···O20 1.74 Å | 2.46 |